Reaction enthalpies from bond strengths, computed (isolated molecules, 298.15 K, bond dissociation enthalpies in kcal/mol, machine-learned potential, ±0.6 kcal/mol)

C[Si](C)(C)CC=C=Cc1ccncc1 + ammonia (N) -> NC=C=Cc1ccncc1 + C[Si](C)(C)C: ΔH 6.7 kcal/mol
  broken: C-C in C[Si](C)(C)CC=C=Cc1ccncc1 73.5, N-H in ammonia (N) 107.2
  formed: C-N in NC=C=Cc1ccncc1 72.6, C-H in C[Si](C)(C)C 101.4